One bond to hydrogen stretched or pressed, calculated positions (pm) and forces (nN, ±0.014). Atoms in the order of the SMILES, hydrogens last

molecule                     bond     relaxed length (pm)  length (pm)  force on H, away from its neighbour (nN)  energy above the relaxed shape (zJ)
Nc1ccc(CC(=O)/C=C/CF)cc1     C11–H23  109.2                100.5        5.789                                     23
CC(C)(C)[SiH2]OCc1ccc(F)cc1  C3–H20   109.1                120.1        -4.215                                    26

Nc1ccc(CC(=O)/C=C/CF)cc1

{"atoms": ["N", "C", "C", "C", "C", "C", "C", "O", "C", "C", "C", "F", "C", "C", "H", "H", "H", "H", "H", "H", "H", "H", "H", "H", "H", "H"],
 "positions": [[109.2, -180.5, 379.5], [110.4, -138.5, 246.3], [169.3, -17.0, 210.6], [175.7, 21.8, 77.7], [124.3, -59.3, -23.7], [130.0, -13.6, -167.3], [44.6, 110.1, -186.5], [93.3, 217.6, -215.6], [-101.5, 92.4, -164.7], [-185.2, 194.3, -184.1], [-332.6, 187.1, -167.1], [-373.1, 61.1, -127.2], [65.8, -180.3, 12.6], [58.8, -219.9, 145.5], [36.2, -246.1, 401.4], [112.2, -105.6, 446.5], [210.6, 47.0, 287.5], [221.0, 116.7, 52.1], [231.6, 11.3, -197.5], [92.3, -92.7, -232.4], [-137.8, -4.6, -133.6], [-144.7, 290.2, -214.8], [-379.2, 208.4, -253.5], [-365.9, 258.4, -91.5], [25.1, -245.0, -64.0], [13.5, -314.8, 171.3]],
 "forces": [[-0.004, -0.034, -0.018], [0.0, 0.004, 0.004], [0.003, -0.02, 0.033], [-0.019, -0.008, -0.065], [0.022, -0.015, 0.043], [-0.027, 0.039, 0.005], [0.035, 0.002, 0.016], [-0.024, -0.035, 0.003], [0.032, 0.037, -0.019], [0.057, -0.011, 0.085], [2.566, -1.062, 4.706], [-0.014, -0.131, 0.068], [-0.007, 0.031, -0.046], [0.016, 0.015, 0.021], [0.003, 0.003, 0.001], [0.003, 0.032, 0.019], [-0.004, -0.002, 0.006], [0.006, 0.009, -0.003], [0.004, 0.0, -0.007], [0.0, -0.021, -0.014], [-0.003, 0.005, 0.005], [0.01, -0.016, 0.0], [-2.705, 1.194, -4.977], [0.061, 0.004, 0.119], [0.002, 0.002, 0.004], [-0.01, -0.024, 0.008]]}

CC(C)(C)[SiH2]OCc1ccc(F)cc1

{"atoms": ["C", "C", "C", "C", "Si", "O", "C", "C", "C", "C", "C", "F", "C", "C", "H", "H", "H", "H", "H", "H", "H", "H", "H", "H", "H", "H", "H", "H", "H", "H", "H"],
 "positions": [[291.4, -106.5, 138.6], [149.4, -98.5, 81.3], [71.6, -224.4, 120.1], [79.2, 24.8, 138.7], [166.9, -89.8, -105.2], [25.4, -104.1, -187.7], [-45.5, 3.8, -246.6], [-131.7, 75.1, -146.2], [-233.5, 5.7, -80.5], [-311.1, 67.8, 16.2], [-285.8, 200.9, 45.5], [-360.6, 261.7, 139.0], [-186.5, 273.0, -17.8], [-109.3, 208.5, -114.2], [345.0, -194.3, 102.3], [286.8, -113.1, 247.7], [350.2, -18.0, 113.6], [120.1, -314.8, 83.1], [65.2, -232.2, 229.1], [-40.3, -221.8, 76.6], [78.3, 19.1, 247.9], [-24.2, 31.9, 104.9], [130.3, 117.1, 110.6], [230.5, 39.0, -143.3], [251.8, -202.8, -148.2], [24.0, 74.7, -292.3], [-106.9, -39.1, -325.8], [-250.7, -98.5, -104.3], [-390.0, 15.7, 68.3], [-170.1, 376.4, 8.6], [-30.1, 262.8, -163.9]],
 "forces": [[-0.032, -0.028, 0.072], [-0.148, 0.03, -0.046], [-3.477, 0.168, -1.33], [0.038, 0.011, -0.011], [-0.024, 0.011, -0.057], [0.01, 0.0, 0.001], [0.019, -0.015, -0.01], [-0.03, 0.025, -0.011], [0.03, -0.031, -0.003], [-0.06, -0.008, 0.034], [-0.001, 0.025, 0.015], [0.012, -0.016, -0.011], [0.024, 0.003, -0.02], [-0.036, -0.03, 0.046], [0.02, -0.026, -0.016], [0.009, 0.001, -0.012], [-0.018, -0.003, -0.011], [-0.124, -0.033, -0.08], [-0.153, 0.011, -0.078], [3.923, -0.116, 1.538], [-0.005, -0.005, 0.003], [-0.014, -0.002, -0.005], [-0.002, -0.01, 0.012], [-0.01, -0.014, 0.012], [0.004, 0.002, 0.012], [-0.004, 0.004, 0.0], [0.001, 0.003, -0.002], [0.002, 0.009, -0.005], [0.026, 0.018, -0.018], [-0.005, -0.008, -0.004], [0.024, 0.025, -0.018]]}